Conformers, calculated (gas phase, atoms numbered as in the SMILES, hydrogens last, ±0.4 kJ/mol):

**C[C@]1(S)ON[C@](O)([N+](=O)[O-])[C@H]1N**

conformer	shape	ΔE (kJ/mol)
1	C1-C2-S3-H16 84°; N5-C6-O7-H18 -103°; N5-C6-N8-O9 -69°; C6-C11-N12-H20 -95°; hydrogen bond O7-H···O10 1.88 Å	0.00
2	C1-C2-S3-H16 165°; N5-C6-O7-H18 -115°; N5-C6-N8-O9 -61°; C6-C11-N12-H20 47°; hydrogen bond O7-H···O10 1.86 Å	0.58
3	C1-C2-S3-H16 -53°; N5-C6-O7-H18 -124°; N5-C6-N8-O9 -60°; C6-C11-N12-H20 59°; hydrogen bond O7-H···O10 1.87 Å	0.83

**C[C@]1(S)ON[C@](O)([N+](=O)[O-])[C@@H]1N**

conformer	shape	ΔE (kJ/mol)
1	C1-C2-S3-H16 -56°; N5-C6-O7-H18 -83°; N5-C6-N8-O9 -78°; C6-C11-N12-H20 -52°; hydrogen bond O7-H···O10 2.01 Å; hydrogen bond N12-H···O9 2.22 Å	0.00
2	C1-C2-S3-H16 82°; N5-C6-O7-H18 -85°; N5-C6-N8-O9 -78°; C6-C11-N12-H20 -53°; hydrogen bond O7-H···O10 2.00 Å; hydrogen bond N12-H···O9 2.25 Å	7.97
3	C1-C2-S3-H16 -179°; N5-C6-O7-H18 -119°; N5-C6-N8-O9 122°; C6-C11-N12-H20 -78°; hydrogen bond O7-H···O9 1.86 Å	13.18
4	C1-C2-S3-H16 -53°; N5-C6-O7-H18 -101°; N5-C6-N8-O9 115°; C6-C11-N12-H20 -171°; hydrogen bond O7-H···O9 1.90 Å	14.79

**C[C@]1(S)ON[C@@](O)([N+](=O)[O-])[C@H]1N**

conformer	shape	ΔE (kJ/mol)
1	C1-C2-S3-H16 -67°; N5-C6-O7-H18 42°; N5-C6-N8-O9 -131°; C6-C11-N12-H20 -76°	0.00
2	C1-C2-S3-H16 167°; N5-C6-O7-H18 49°; N5-C6-N8-O9 57°; C6-C11-N12-H20 86°	1.39
3	C1-C2-S3-H16 -51°; N5-C6-O7-H18 51°; N5-C6-N8-O9 -121°; C6-C11-N12-H20 -167°	2.03
4	C1-C2-S3-H16 -53°; N5-C6-O7-H18 33°; N5-C6-N8-O9 15°; C6-C11-N12-H20 -70°	4.97
5	C1-C2-S3-H16 76°; N5-C6-O7-H18 48°; N5-C6-N8-O9 54°; C6-C11-N12-H20 -164°	11.54

**C[C@]1(S)ON[C@@](O)([N+](=O)[O-])[C@@H]1N**

conformer	shape	ΔE (kJ/mol)
1	C1-C2-S3-H16 -55°; N5-C6-O7-H18 46°; N5-C6-N8-O9 64°; C6-C11-N12-H20 80°	0.00
2	C1-C2-S3-H16 -178°; N5-C6-O7-H18 124°; N5-C6-N8-O9 -121°; C6-C11-N12-H20 -60°; hydrogen bond O7-H···O9 1.86 Å	3.15
3	C1-C2-S3-H16 173°; N5-C6-O7-H18 -147°; N5-C6-N8-O9 -118°; C6-C11-N12-H20 -87°; hydrogen bond O7-H···N12 1.97 Å	9.90

**C[C@]1(S)SCNCCc2c1nc(O)c(S(N)(=O)=O)c2[Si](C)(C)C**

conformer	shape	ΔE (kJ/mol)
1	C1-C2-S3-H27 -45°; N11-C12-O13-H35 164°; C12-C14-S15-N16 -88°; C14-S15-N16-H36 68°; C14-C19-Si20-C21 -26°; hydrogen bond O13-H···O17 1.74 Å	0.00
2	C1-C2-S3-H27 -79°; N11-C12-O13-H35 -1°; C12-C14-S15-N16 -45°; C14-S15-N16-H36 93°; C14-C19-Si20-C21 137°	3.10
3	C1-C2-S3-H27 -79°; N11-C12-O13-H35 -1°; C12-C14-S15-N16 -46°; C14-S15-N16-H36 -136°; C14-C19-Si20-C21 135°	3.29
4	C1-C2-S3-H27 171°; N11-C12-O13-H35 1°; C12-C14-S15-N16 -46°; C14-S15-N16-H36 94°; C14-C19-Si20-C21 26°	11.51
5	C1-C2-S3-H27 71°; N11-C12-O13-H35 -166°; C12-C14-S15-N16 85°; C14-S15-N16-H36 94°; C14-C19-Si20-C21 140°; hydrogen bond O13-H···O18 1.76 Å	18.40

**C[C@]1(SC(N)=O)N[C@H](S[C@H]2CCC[C@H]2C#N)[C@]1(S)Cl**

conformer	shape	ΔE (kJ/mol)
1	C1-C2-S3-C4 65°; C2-S3-C4-N5 -164°; S3-C4-N5-H23 178°; N7-C8-S9-C10 82°; C8-S9-C10-C11 140°; hydrogen bond N7-H···N16 2.24 Å	0.00
2	C1-C2-S3-C4 -163°; C2-S3-C4-N5 174°; S3-C4-N5-H23 -176°; N7-C8-S9-C10 -179°; C8-S9-C10-C11 179°	0.36
3	C1-C2-S3-C4 61°; C2-S3-C4-N5 -176°; S3-C4-N5-H23 9°; N7-C8-S9-C10 -174°; C8-S9-C10-C11 179°	3.09
4	C1-C2-S3-C4 64°; C2-S3-C4-N5 -180°; S3-C4-N5-H23 -168°; N7-C8-S9-C10 84°; C8-S9-C10-C11 141°; hydrogen bond N7-H···N16 2.24 Å	3.23
5	C1-C2-S3-C4 -168°; C2-S3-C4-N5 -161°; S3-C4-N5-H23 179°; N7-C8-S9-C10 166°; C8-S9-C10-C11 82°	5.63